Tautomeric equilibria, computed (gas phase, 298.15 K, from a machine-learned potential, ±0.6 kcal/mol):

{"tautomer_a": "O=Cc1cccc(N=C(O)C=C(O)O)c1", "tautomer_b": "O=Cc1cccc(NC(=O)CC(=O)O)c1", "delta_h_a_to_b_kcal_per_mol": -21.4, "delta_g_a_to_b_kcal_per_mol": -22.5, "b_at_equilibrium": ">99"}
{"tautomer_a": "O=Cc1cccc(NC(=O)C=C(O)O)c1", "tautomer_b": "O=Cc1cccc(NC(=O)CC(=O)O)c1", "delta_h_a_to_b_kcal_per_mol": -8.9, "delta_g_a_to_b_kcal_per_mol": -9.9, "b_at_equilibrium": ">99"}
{"tautomer_a": "O=Cc1cccc(N=C(O)CC(=O)O)c1", "tautomer_b": "O=Cc1cccc(NC(=O)CC(=O)O)c1", "delta_h_a_to_b_kcal_per_mol": -12.6, "delta_g_a_to_b_kcal_per_mol": -12.8, "b_at_equilibrium": ">99"}
{"tautomer_a": "O=Cc1cccc(NC(O)=CC(=O)O)c1", "tautomer_b": "O=Cc1cccc(NC(=O)CC(=O)O)c1", "delta_h_a_to_b_kcal_per_mol": -8.3, "delta_g_a_to_b_kcal_per_mol": -9.2, "b_at_equilibrium": ">99"}
{"tautomer_a": "O=Cc1cccc(NC(O)=CF)c1", "tautomer_b": "O=Cc1cccc(NC(=O)CF)c1", "delta_h_a_to_b_kcal_per_mol": -27.9, "delta_g_a_to_b_kcal_per_mol": -27.6, "b_at_equilibrium": ">99"}
{"tautomer_a": "O=Cc1cccc(N=C(O)CF)c1", "tautomer_b": "O=Cc1cccc(NC(=O)CF)c1", "delta_h_a_to_b_kcal_per_mol": -15.1, "delta_g_a_to_b_kcal_per_mol": -14.7, "b_at_equilibrium": ">99"}
{"tautomer_a": "O=Cc1cccc(NC(O)=CO)c1", "tautomer_b": "O=Cc1cccc(NC(=O)CO)c1", "delta_h_a_to_b_kcal_per_mol": -23.1, "delta_g_a_to_b_kcal_per_mol": -23.6, "b_at_equilibrium": ">99"}
{"tautomer_a": "O=Cc1cccc(NC(O)C=O)c1", "tautomer_b": "O=Cc1cccc(NC(=O)CO)c1", "delta_h_a_to_b_kcal_per_mol": -16.8, "delta_g_a_to_b_kcal_per_mol": -17.4, "b_at_equilibrium": ">99"}
{"tautomer_a": "O=Cc1cccc(N=C(O)CO)c1", "tautomer_b": "O=Cc1cccc(NC(=O)CO)c1", "delta_h_a_to_b_kcal_per_mol": -12.1, "delta_g_a_to_b_kcal_per_mol": -12.5, "b_at_equilibrium": ">99"}
{"tautomer_a": "O=Cc1cccc(NC(O)=CS)c1", "tautomer_b": "O=Cc1cccc(NC(=O)CS)c1", "delta_h_a_to_b_kcal_per_mol": -21.0, "delta_g_a_to_b_kcal_per_mol": -21.2, "b_at_equilibrium": ">99"}
{"tautomer_a": "O=Cc1cccc(N=C(O)CS)c1", "tautomer_b": "O=Cc1cccc(NC(=O)CS)c1", "delta_h_a_to_b_kcal_per_mol": -12.2, "delta_g_a_to_b_kcal_per_mol": -12.4, "b_at_equilibrium": ">99"}
{"tautomer_a": "O=Cc1cccc(NC(O)C=S)c1", "tautomer_b": "O=Cc1cccc(NC(=O)CS)c1", "delta_h_a_to_b_kcal_per_mol": -27.8, "delta_g_a_to_b_kcal_per_mol": -28.2, "b_at_equilibrium": ">99"}